Calculated positions (bohr), relaxed molecules. Atoms in the order of the SMILES, hydrogens last

O=C(O)[C@H]1CC[C@@H](Cc2ccccc2)C1:

atom x y z
O1 -1.389 0.655 -5.221
C2 -0.902 -1.508 -4.703
O3 -2.600 -3.385 -5.022
C4 1.514 -2.481 -3.562
C5 3.784 -0.719 -4.021
C6 5.033 -0.387 -1.428
C7 2.824 -0.507 0.435
C8 1.395 2.018 0.538
C9 -0.911 1.917 2.194
C10 -3.329 1.914 1.146
C11 -5.460 1.740 2.680
C12 -5.201 1.567 5.286
C13 -2.799 1.581 6.355
C14 -0.676 1.754 4.818
C15 1.229 -2.670 -0.639
H16 -4.117 -2.597 -5.661
H17 1.825 -4.359 -4.339
H18 5.074 -1.493 -5.424
H19 3.101 1.084 -4.736
H20 6.325 -1.952 -1.060
H21 6.106 1.365 -1.286
H22 3.466 -0.970 2.340
H23 0.836 2.580 -1.365
H24 2.697 3.457 1.243
H25 -3.534 2.060 -0.884
H26 -7.322 1.744 1.835
H27 -6.854 1.433 6.479
H28 -2.580 1.463 8.381
H29 1.188 1.774 5.663
H30 -0.733 -2.604 -0.021
H31 2.004 -4.472 -0.016

C7 [C@@H]: H22, C8, C15 clockwise seen from C6

O=C[C@H](/C=C/c1cccs1)c1ccncc1:

atom x y z
O1 -4.800 -1.855 -4.408
C2 -2.596 -2.358 -4.664
C3 -0.686 -2.466 -2.517
C4 -1.873 -1.788 -0.030
C5 -0.826 -0.276 1.703
C6 -1.933 0.379 4.127
C7 -0.922 1.999 5.884
C8 -2.452 2.281 8.069
C9 -4.605 0.865 7.937
S10 -4.782 -0.808 5.170
C11 1.590 -0.898 -3.208
C12 1.313 1.607 -3.970
C13 3.453 2.997 -4.576
N14 5.804 2.081 -4.469
C15 6.052 -0.318 -3.736
C16 4.027 -1.868 -3.098
H17 -1.805 -2.798 -6.545
H18 -0.083 -4.452 -2.460
H19 -3.711 -2.624 0.311
H20 0.998 0.588 1.336
H21 0.861 2.952 5.597
H22 -1.983 3.473 9.654
H23 -6.096 0.714 9.313
H24 -0.538 2.472 -4.073
H25 3.276 4.944 -5.177
H26 7.965 -1.040 -3.656
H27 4.357 -3.801 -2.517

C3 [C@H]: H18, C4, C11 anticlockwise seen from C2
C4=C5 E: C3 and C6 on opposite sides